## Calculated enthalpies of isomers (gas phase, 298.15 K)

### C5H10N2O2 (±0.8 kJ/mol)

{"isomer": "CC/C(CC(N)=O)=N/O", "enthalpy_above_the_lowest_of_these_kj_per_mol": 0}
{"isomer": "CC/C(CC(N)=O)=N\\O", "enthalpy_above_the_lowest_of_these_kj_per_mol": 7}

### C2H6BNO5 (±1.7 kJ/mol)

{"isomer": "C[C@H](O[N+](=O)[O-])B(O)O", "enthalpy_above_the_lowest_of_these_kj_per_mol": 547}
{"isomer": "CON(B(O)O)C(=O)O", "enthalpy_above_the_lowest_of_these_kj_per_mol": 188}
{"isomer": "O=C(O)N(CO)B(O)O", "enthalpy_above_the_lowest_of_these_kj_per_mol": 0}
{"isomer": "O=C(O)[C@H](O)NB(O)O", "enthalpy_above_the_lowest_of_these_kj_per_mol": 42}